# Geometry and vibrations, computed (gas phase, Å, at the energy minimum)

## CN1CCC[C@H](NCc2ncsn2)C1, C9H16N4S

30
CN1CCC[C@H](NCc2ncsn2)C1 C9H16N4S
H -0.954 -0.727 -4.906
C 1.273 0.523 0.641
C 0.545 -1.200 2.309
H -1.893 -1.092 3.395
H 2.580 -0.675 1.873
C -0.103 0.408 0.002
H -0.058 -0.372 -0.773
H 0.477 -0.461 3.129
H -2.708 -1.871 2.023
H -1.498 1.584 -0.876
N -0.735 -1.320 1.626
S 1.414 -0.335 -4.318
N 1.625 0.775 -3.117
C 1.636 -0.783 1.339
H 1.765 -1.573 0.596
N -0.548 1.691 -0.537
H -0.217 3.090 -2.027
H 0.782 -2.165 2.759
H -2.096 -0.160 0.575
N -0.675 0.694 -3.375
C -1.115 -0.044 1.042
C 0.265 2.195 -1.635
H -1.482 -2.758 2.937
H 1.246 1.344 1.363
H 2.028 0.765 -0.109
C -0.282 -0.174 -4.269
C -1.757 -1.780 2.546
H -1.203 0.743 1.812
C 0.437 1.204 -2.753
H 1.251 2.477 -1.273

Frequencies (harmonic, cm-1): 29, 33, 46, 122, 156, 168, 214, 253, 262, 298, 360, 380, 394, 430, 439, 462, 508, 523, 567, 625, 690, 757, 798, 814, 842, 859, 872, 875, 883, 927, 948, 968, 986, 1006, 1058, 1070, 1096, 1129, 1150, 1162, 1175, 1180, 1205, 1220, 1248, 1276, 1295, 1299, 1322, 1344, 1347, 1355, 1359, 1386, 1398, 1412, 1419, 1426, 1459, 1486, 1487, 1494, 1496, 1499, 1512, 1513, 1514, 1527, 2901, 2919, 2940, 2956, 3027, 3042, 3051, 3070, 3072, 3074, 3085, 3093, 3121, 3131, 3230, 3506
Zero-point energy: 161.6 kcal/mol
Entropy at 298.15 K (vibrations below 60 cm^-1 counted as 60): 475.4 J/(mol K)
Rotational constants (GHz): 1.179, 0.311, 0.306

## CC(=O)[C@H]1CCN[C@@H]([C@H](C)NS(=O)(=O)c2ccccc2)[C@H]1O, C15H22N2O4S

44
CC(=O)[C@H]1CCN[C@@H]([C@H](C)NS(=O)(=O)c2ccccc2)[C@H]1O C15H22N2O4S
N 0.751 0.484 -0.294
C -1.660 0.357 -0.915
C -0.215 -0.016 -1.259
C -3.177 2.316 -0.401
O -2.022 -0.324 0.278
H -4.513 3.978 -0.290
H 0.834 -2.062 3.000
O -3.973 1.560 0.125
H 0.638 -0.014 0.582
C 2.095 -2.132 1.267
H -0.923 -2.036 0.359
C -1.769 1.876 -0.744
H 0.008 0.468 -2.218
C -3.553 3.733 -0.733
H -2.321 0.049 -1.732
O 0.348 -4.019 1.377
C 3.727 -0.330 2.588
C -0.776 2.365 0.320
C 4.084 -0.793 1.327
H 4.366 0.372 3.105
C 0.010 -1.516 -1.479
H 4.997 -0.451 0.862
H 1.050 -1.632 -1.784
H -2.788 4.426 -0.388
H 2.289 -0.431 4.183
S 0.998 -3.211 0.397
C -0.889 -2.098 -2.560
C 0.633 1.915 -0.061
H -2.902 0.004 0.507
H -0.821 -1.517 -3.481
H -1.499 2.346 -1.697
H -0.584 -3.121 -2.767
H 3.525 -2.071 -0.321
C 2.555 -0.778 3.194
O 1.743 -3.773 -0.685
N -0.147 -2.277 -0.242
C 1.735 -1.686 2.537
H 1.342 2.192 0.719
H -1.929 -2.115 -2.234
H 0.939 2.431 -0.976
H -0.811 3.452 0.409
H -3.614 3.836 -1.818
H -1.050 1.939 1.287
C 3.266 -1.698 0.658

Frequencies (harmonic, cm-1): 17, 28, 37, 45, 52, 71, 105, 112, 119, 144, 168, 191, 194, 220, 230, 255, 271, 316, 318, 324, 327, 347, 352, 382, 406, 458, 470, 486, 504, 513, 534, 567, 582, 595, 622, 627, 642, 699, 703, 718, 732, 768, 792, 825, 848, 864, 893, 904, 930, 945, 956, 982, 996, 1003, 1010, 1012, 1013, 1018, 1032, 1046, 1057, 1090, 1097, 1120, 1123, 1144, 1156, 1174, 1178, 1193, 1195, 1201, 1207, 1226, 1261, 1292, 1302, 1313, 1323, 1334, 1344, 1349, 1364, 1373, 1380, 1393, 1399, 1400, 1406, 1415, 1451, 1471, 1471, 1480, 1480, 1487, 1493, 1498, 1508, 1512, 1516, 1631, 1637, 1751, 3005, 3008, 3017, 3020, 3038, 3041, 3046, 3084, 3087, 3096, 3116, 3118, 3136, 3167, 3183, 3193, 3202, 3208, 3217, 3512, 3569, 3708
Zero-point energy: 230.6 kcal/mol
Entropy at 298.15 K (vibrations below 60 cm^-1 counted as 60): 634.9 J/(mol K)
Rotational constants (GHz): 0.431, 0.179, 0.150

## CC(=O)[C@H]1CCN[C@@H]([C@@H](C)NS(=O)(=O)c2ccccc2)[C@H]1O, C15H22N2O4S

44
CC(=O)[C@H]1CCN[C@@H]([C@@H](C)NS(=O)(=O)c2ccccc2)[C@H]1O C15H22N2O4S
C 0.471 -0.055 1.136
C -0.216 2.142 2.207
C 0.916 2.660 -1.954
N 1.091 -0.615 -0.064
C 0.293 1.452 0.954
H -0.706 1.185 -5.116
H 0.088 -2.399 2.498
C -0.597 -2.254 1.653
C 1.095 1.357 -3.961
H -0.427 1.600 0.143
C -1.008 2.378 -3.360
O 0.792 4.266 0.064
O -2.960 -2.443 1.958
H 2.202 1.247 0.203
C 1.685 1.887 -2.821
C -0.251 1.599 -4.227
H 1.757 -2.410 -0.873
H -0.190 3.219 2.065
H 0.319 -3.892 0.556
C -0.426 2.915 -2.215
H 0.415 1.891 3.061
H -2.577 -0.905 0.700
H -0.638 -2.787 -0.434
N 1.612 1.990 0.570
C -1.763 -4.453 2.349
H -2.050 2.572 -3.573
H 1.171 -0.216 1.965
H -2.682 -4.782 2.824
C -1.876 -2.994 1.994
C 1.323 -2.049 0.059
S 1.654 3.256 -0.461
C 0.065 -2.842 0.400
H 2.071 -2.196 0.844
H 2.731 1.723 -2.605
C -0.839 -0.751 1.490
O -1.751 -0.481 0.439
H 0.466 -0.445 -0.847
H 1.685 0.764 -4.645
H -1.242 1.847 2.420
H -0.908 -4.637 2.998
H -1.224 -0.357 2.436
H -1.612 -5.030 1.436
H -0.991 3.536 -1.535
O 3.032 3.505 -0.730

Frequencies (harmonic, cm-1): 15, 22, 36, 40, 59, 79, 97, 107, 122, 159, 173, 189, 200, 208, 232, 253, 284, 297, 315, 323, 334, 340, 357, 399, 408, 441, 472, 479, 522, 532, 556, 573, 582, 586, 599, 622, 687, 699, 705, 721, 754, 769, 810, 822, 865, 894, 906, 910, 930, 948, 964, 981, 991, 997, 1002, 1002, 1012, 1016, 1038, 1046, 1077, 1097, 1110, 1120, 1136, 1144, 1156, 1166, 1175, 1193, 1196, 1206, 1213, 1222, 1256, 1266, 1304, 1313, 1324, 1344, 1347, 1365, 1372, 1374, 1390, 1393, 1400, 1403, 1407, 1419, 1442, 1458, 1474, 1480, 1482, 1488, 1495, 1500, 1509, 1515, 1518, 1630, 1637, 1751, 3001, 3006, 3027, 3031, 3035, 3041, 3045, 3047, 3090, 3097, 3120, 3122, 3150, 3164, 3185, 3194, 3202, 3209, 3214, 3471, 3479, 3765
Zero-point energy: 230.8 kcal/mol
Entropy at 298.15 K (vibrations below 60 cm^-1 counted as 60): 633.7 J/(mol K)
Rotational constants (GHz): 0.454, 0.157, 0.143